## Geometry, computed (isolated molecules, Å, at the energy minimum)

20
C7H9NO3
H 1.135 -1.144 2.993
C -0.323 -0.477 1.391
H -0.319 0.522 1.833
O -0.806 -0.467 -2.933
C 0.445 0.787 -0.784
O -2.618 0.730 -2.768
C -1.707 2.081 -0.842
C -0.905 1.134 -1.329
H 0.109 -1.323 -0.569
H 1.134 0.694 -1.625
C 0.435 -0.483 0.046
C 0.814 -1.346 1.975
O -2.345 2.921 -0.383
N -1.481 0.411 -2.419
H 0.791 1.621 -0.170
H -1.336 -0.872 1.413
H 0.588 -2.406 1.875
C 1.717 -0.857 0.822
H 2.402 -1.566 0.364
H 2.269 0.040 1.109

Structure: O=C=C(CC1CCC1)[N+](=O)[O-]

26
C10H13NOS
H 2.120 -1.055 -1.487
H -0.456 -0.134 4.791
H 0.050 -1.579 -2.756
N 0.059 -0.098 -0.485
H -1.501 -1.419 -0.897
H -2.240 -0.460 0.919
C 0.656 1.109 -1.044
H 1.972 0.269 1.288
H 1.751 0.269 3.730
H -1.872 0.278 -1.275
H 1.504 1.423 -0.445
C 1.105 0.837 -2.471
H 1.463 1.755 -2.931
O 0.013 0.420 -3.257
C -0.118 -0.083 0.918
H -1.482 -0.920 -3.363
C -1.357 -0.307 1.521
C -0.630 -0.724 -2.718
C -1.086 -0.492 -1.290
S 2.533 -0.298 -2.514
H -0.081 1.924 -1.068
C 0.999 0.125 1.738
C 0.874 0.114 3.117
C -1.471 -0.330 2.910
H -2.440 -0.507 3.355
C -0.363 -0.117 3.715

Structure: S[C@@H]1CN(c2ccccc2)CCO1

28
C13H14O
H -1.586 -4.202 1.181
C -2.604 -2.886 -0.212
H 2.171 1.180 2.879
C 3.262 0.845 1.059
H 1.852 -0.014 -1.900
C -1.603 1.163 -0.486
H -0.219 2.822 -0.677
C 2.107 0.919 1.831
C -1.113 -1.279 -0.232
C 0.867 0.658 1.261
H 0.287 -2.192 1.153
C -1.158 2.477 -1.109
H -1.763 1.288 0.587
H -0.024 0.709 1.874
C -1.619 -3.282 0.626
H -2.558 0.852 -0.909
H 4.058 0.444 -0.894
C -0.587 0.034 -0.714
O -2.317 -1.667 -0.747
C -0.643 -2.232 0.614
C 3.167 0.507 -0.285
H 4.226 1.048 1.502
H -1.906 3.253 -0.956
H -1.009 2.364 -2.184
H -3.532 -3.328 -0.525
C 1.922 0.249 -0.852
H -0.436 -0.051 -1.796
C 0.759 0.322 -0.089

Structure: CC[C@@H](c1ccccc1)c1ccco1

16
C4H8N2O2
H -2.387 -0.245 0.608
H 1.366 -0.229 2.447
H 1.049 1.013 -0.386
C 0.379 0.811 -1.211
O 1.491 -1.237 -1.321
H 0.337 1.632 -1.919
N 0.977 -0.339 -1.975
H -0.808 -1.263 2.063
C -1.335 -0.014 0.471
H -0.871 0.433 2.472
H -1.768 0.490 -1.493
H 1.283 -0.792 0.920
C -0.525 -0.265 1.706
O 0.888 -0.322 -3.191
C -0.990 0.421 -0.744
N 0.914 -0.093 1.554

Structure: NC/C=C\C[N+](=O)[O-]

47
C17H24N2O3S
H 2.635 -2.837 -1.151
H 2.788 -0.127 -0.571
C -4.637 1.107 -3.318
O 2.905 0.820 3.345
O -3.605 -0.681 0.777
C 1.282 0.634 1.546
H -5.000 0.086 -3.448
H -6.312 1.640 -2.037
C 3.659 -0.296 1.407
H -2.945 -1.375 2.398
H -2.651 0.569 -4.026
S -1.826 -1.282 3.125
H 3.843 -3.670 -0.188
C -2.809 0.113 0.309
H -5.094 0.153 -0.696
H -4.971 2.775 -2.002
H 4.639 -0.062 1.832
C 2.734 0.808 1.935
H -2.890 2.015 -0.775
H 5.278 -1.801 -0.099
C 0.794 1.211 0.370
H 0.773 -0.539 3.258
H 1.447 1.809 -0.251
C 3.318 -2.720 -0.310
C -0.523 1.023 0.003
H -4.928 1.687 -4.196
H -2.735 2.109 -3.150
C -5.226 1.712 -2.048
C 0.413 -0.105 2.335
C -1.413 0.259 0.779
H 4.394 0.568 -0.439
C 3.250 -1.708 1.881
H 2.673 -1.649 2.801
C 4.333 -1.601 -0.609
C -3.287 0.995 -0.854
N 2.509 -2.470 0.886
C 3.773 -0.272 -0.121
H -0.873 1.451 -0.923
O -2.729 0.382 -2.019
N -4.708 1.078 -0.840
H 1.667 -1.969 0.637
H 4.149 -2.279 2.121
C -3.124 1.082 -3.193
H 3.079 1.758 1.509
C -0.924 -0.316 1.972
H 4.550 -1.571 -1.677
H 2.324 1.489 3.715

Structure: O=C(c1ccc([C@@H](O)[C@@H]2CCCNC2)cc1S)[C@@H]1NCCCO1

47
C17H24N2O3S
C -1.593 0.999 -0.665
H 2.943 -4.166 2.203
H -2.122 2.401 0.856
H 1.311 -2.465 1.274
C 1.289 3.022 -3.488
O -0.261 -3.739 1.651
H 0.859 3.584 -4.322
C -0.742 -0.646 1.463
C -0.916 2.816 -2.320
H -0.107 1.382 -3.727
H 0.194 5.333 -2.432
H 0.891 -3.165 4.042
H -0.283 -2.060 -0.084
H 2.684 -4.667 3.866
H -0.315 -5.623 0.934
H -1.017 -0.639 -1.937
H 0.068 3.213 -0.443
C -1.298 0.624 1.725
C -1.078 -0.273 -0.920
H -2.316 1.241 -2.641
N 1.465 -3.117 3.209
H 2.153 2.479 -3.875
O -0.515 -1.442 3.700
H -1.210 4.360 -0.831
S -1.507 1.377 3.296
C 1.727 3.999 -2.400
C 2.173 -4.366 2.953
H 0.558 -5.767 3.236
C 0.249 2.050 -2.939
C -0.390 3.783 -1.256
C 1.243 -5.462 2.444
H -3.822 2.179 -1.120
C -0.247 -1.558 2.518
H 2.422 4.736 -2.799
O -3.109 2.732 -1.447
C 0.650 -2.735 2.106
C -1.703 1.425 0.650
H 1.811 -6.339 2.128
H 2.256 3.449 -1.616
C 0.440 -4.919 1.276
H -1.215 0.291 4.022
C -0.654 -1.068 0.126
C -2.022 1.890 -1.808
N 0.621 4.704 -1.763
H -1.389 3.417 -3.106
H 0.716 1.422 -2.173
H 1.109 -4.691 0.435

Structure: O=C(c1ccc([C@@H](O)[C@@H]2CCCNC2)cc1S)[C@H]1NCCCO1